## Tautomeric equilibria, calculated (gas phase, 298.15 K, ±2 kJ/mol)

tautomer A: tautomer B | ΔH (A to B) (kJ/mol) | ΔG (A to B) (kJ/mol) | B at equilibrium (%)
C=Cc1cc(NC(C)=O)[nH]n1: C=CC1=NNC(=NC(=C)O)C1 | 143 | 146 | <1
C=Cc1cc(NC(C)=O)[nH]n1: C=C(O)N=C1CC(=CC)N=N1 | 194 | 195 | <1
C=Cc1cc(NC(C)=O)[nH]n1: C=Cc1cc(NC(C)=O)n[nH]1 | 0 | -2 | 66
C=Cc1cc(NC(C)=O)[nH]n1: C=Cc1cc(N=C(C)O)n[nH]1 | 27 | 29 | <1